Vibrations (calculated, gas phase, harmonic)

CC(=O)c1cccc([C@H](C)c2[nH]cnc2O)c1, C13H14N2O2:

Frequencies (harmonic, cm-1): 15, 26, 43, 59, 115, 152, 168, 178, 194, 239, 265, 287, 293, 337, 363, 365, 412, 425, 463, 475, 508, 536, 584, 612, 642, 655, 695, 714, 715, 727, 771, 815, 822, 873, 925, 949, 956, 968, 1006, 1009, 1017, 1047, 1059, 1090, 1104, 1111, 1124, 1146, 1182, 1213, 1228, 1271, 1295, 1317, 1318, 1344, 1351, 1366, 1396, 1410, 1417, 1466, 1478, 1487, 1497, 1501, 1513, 1521, 1522, 1633, 1650, 1689, 1746, 3005, 3046, 3048, 3117, 3126, 3143, 3167, 3169, 3180, 3195, 3214, 3269, 3662, 3820
Zero-point energy: 658 kJ/mol
Entropy at 298.15 K (vibrations below 60 cm^-1 counted as 60): 524.7 J/(mol K)
Rotational constants (GHz): 0.747, 0.301, 0.259

CCOCOC[Si](C)(C)C, C7H18O2Si:

Frequencies (harmonic, cm-1): 22, 32, 57, 78, 99, 141, 156, 162, 170, 188, 195, 209, 231, 248, 272, 306, 339, 446, 607, 644, 678, 687, 697, 717, 721, 785, 822, 825, 867, 870, 884, 886, 962, 1050, 1101, 1134, 1158, 1191, 1207, 1238, 1286, 1288, 1294, 1300, 1307, 1346, 1400, 1428, 1441, 1457, 1462, 1462, 1468, 1471, 1479, 1487, 1493, 1509, 1511, 1536, 2976, 3000, 3019, 3027, 3027, 3028, 3033, 3049, 3054, 3079, 3108, 3109, 3111, 3112, 3114, 3118, 3129, 3134
Zero-point energy: 638 kJ/mol
Entropy at 298.15 K (vibrations below 60 cm^-1 counted as 60): 513.6 J/(mol K)
Rotational constants (GHz): 1.827, 0.515, 0.475